Computed enthalpies of isomers (gas phase, 298.15 K):

C18H29NO2 (±0.3 kcal/mol)

| isomer | relative enthalpy (kcal/mol) |
| --- | --- |
| C(=C/[C@@]12CCOCCC[C@@H]1N2)/[C@H]1CC[C@H]2CCCCO[C@@H]21 | 0.0 |
| C(=C/[C@@]12CCOCCC[C@H]1N2)/[C@@H]1CC[C@@H]2CCCCO[C@@H]21 | 5.6 |
| C(=C/[C@@]12CCOCCC[C@H]1N2)/[C@@H]1CC[C@H]2CCCCO[C@@H]21 | 7.7 |
| C(=C/[C@@]12CCOCCC[C@H]1N2)/[C@H]1CC[C@@H]2CCCCO[C@@H]21 | 8.7 |

C13H17ClO (±0.7 kcal/mol)

| isomer | relative enthalpy (kcal/mol) |
| --- | --- |
| OC[C@H]1CC[C@H](c2ccc(Cl)cc2)CC1 | 0.0 |
| OCC[C@@H]1CC[C@@H](c2ccc(Cl)cc2)C1 | 6.1 |
| COc1ccc([C@@H]2CC[C@H](CCl)C2)cc1 | 11.1 |
| COC[C@@H]1CC[C@H](c2ccc(Cl)cc2)C1 | 14.6 |

C5H7N3 (±0.4 kcal/mol)

| isomer | relative enthalpy (kcal/mol) |
| --- | --- |
| CNc1ncccn1 | 0.0 |
| NCc1ncccn1 | 6.7 |
| NCc1ccncn1 | 6.8 |
| NCc1cncnc1 | 9.9 |
| C=Cc1n[nH]c(C)n1 | 12.4 |
| NCc1cnccn1 | 12.5 |
| C=Cn1cnnc1C | 26.3 |
| CNc1cccnn1 | 27.4 |
| CCc1cnncn1 | 28.3 |
| c1cn(C2CC2)nn1 | 48.8 |
| [N-]=[N+]=N/C=C\C1CC1 | 73.4 |
| CC#C[C@@H](C)N=[N+]=[N-] | 78.1 |

C13H13F3N4O2S (±0.3 kcal/mol)

| isomer | relative enthalpy (kcal/mol) |
| --- | --- |
| C#Cc1ncc(NC(=O)[C@@H]2C[C@H](CCO)S[C@H]2C(F)(F)F)nn1 | 0.0 |
| C#Cc1ncc(NC(=O)[C@@H]2C[C@@H](CCO)S[C@H]2C(F)(F)F)nn1 | 0.2 |
| C#Cc1ncc(NC(=O)[C@@H]2C[C@H](CCO)S[C@@H]2C(F)(F)F)nn1 | 3.2 |
| C#Cc1ncc(NC(=O)[C@@H]2C[C@@H](CCO)S[C@@H]2C(F)(F)F)nn1 | 3.3 |

C12H17NO3S (±0.3 kcal/mol)

| isomer | relative enthalpy (kcal/mol) |
| --- | --- |
| COc1ccc(/C=C/N(C)CS(C)(=O)=O)cc1 | 0.0 |
| COc1ccc(/C=C\N(C)CS(C)(=O)=O)cc1 | 3.0 |

C21H36OS (±0.3 kcal/mol)

| isomer | relative enthalpy (kcal/mol) |
| --- | --- |
| C1CCC(CCC[C@@H]2CS[C@@H]3[C@H]2CCCC[C@H]2CCCO[C@@H]23)C1 | 0.0 |
| C1CCC(CCC[C@@H]2CS[C@@H]3[C@@H]2CCCC[C@H]2CCCO[C@H]23)C1 | 1.3 |
| C1CCC(CCC[C@@H]2CS[C@H]3[C@@H]2CCCC[C@@H]2CCCO[C@H]23)C1 | 1.9 |
| C1CCC(CCC[C@@H]2CS[C@H]3[C@@H]2CCCC[C@@H]2CCCO[C@@H]23)C1 | 3.4 |

C12H17F3Si (±0.7 kcal/mol)

| isomer | relative enthalpy (kcal/mol) |
| --- | --- |
| C[Si](C)(C)CCc1ccc(C(F)(F)F)cc1 | 0.0 |
| CC(C)(C)C[SiH2]c1ccc(C(F)(F)F)cc1 | 21.6 |

C11H11NO2S (±0.7 kcal/mol)

| isomer | relative enthalpy (kcal/mol) |
| --- | --- |
| CSc1ccc2cc(NC(C)=O)oc2c1 | 0.0 |
| CC(=O)O[C@@H](CS)c1ccc(C#N)cc1 | 0.5 |
| C=Cc1cc2cccc(S(C)(=O)=O)c2[nH]1 | 13.3 |
| C[S@@](=O)CC(=O)Cc1ccc(C#N)cc1 | 26.1 |
| C[S@@](=O)c1ccc(Oc2ccccc2)[nH]1 | 38.8 |
| C[S@@](=O)c1cc(Cc2ccccc2)on1 | 57.6 |
| C=CCS/C=C/c1ccc([N+](=O)[O-])cc1 | 91.0 |
| CSC1=C[C@@H](c2ccc([N+](=O)[O-])cc2)C1 | 95.9 |